Conformers (computed, isolated molecules, atoms numbered as in the SMILES, hydrogens last, ±0.004 eV)

CO/C=N/CB(O)O

| conformer | shape | energy above the lowest (eV) |
| --- | --- | --- |
| 1 | C1-O2-C3-N4 0°; C3-N4-C5-B6 133°; N4-C5-B6-O7 9°; C5-B6-O7-H15 -1°; C5-B6-O8-H16 -178°; hydrogen bond O7-H···N4 2.20 Å | 0.000 |
| 2 | C1-O2-C3-N4 2°; C3-N4-C5-B6 106°; N4-C5-B6-O7 -30°; C5-B6-O7-H15 -178°; C5-B6-O8-H16 -4° | 0.196 |
| 3 | C1-O2-C3-N4 1°; C3-N4-C5-B6 113°; N4-C5-B6-O7 161°; C5-B6-O7-H15 177°; C5-B6-O8-H16 -179° | 0.296 |

16
CO/C=N/CB(O)O conformer 1, 0.000 eV
C 2.382 -0.319 1.446
O 1.166 -0.510 2.166
C 0.060 -0.556 1.415
N 0.052 -0.443 0.157
C -1.249 -0.500 -0.505
B -1.369 0.679 -1.551
O -0.282 1.435 -1.857
O -2.562 0.917 -2.159
H 3.169 -0.339 2.192
H 2.521 -1.113 0.716
H 2.372 0.639 0.930
H -0.823 -0.705 2.036
H -1.314 -1.442 -1.057
H -2.087 -0.497 0.202
H 0.467 1.119 -1.339
H -2.502 1.636 -2.791

16
CO/C=N/CB(O)O conformer 2, 0.196 eV
C -0.896 1.976 -1.934
O -1.763 0.918 -1.530
C -1.349 0.232 -0.456
N -0.302 0.508 0.190
C 0.034 -0.372 1.297
B 1.259 -1.318 0.969
O 1.478 -1.698 -0.314
O 2.083 -1.820 1.939
H -1.344 2.397 -2.827
H -0.821 2.727 -1.150
H 0.099 1.589 -2.142
H -2.036 -0.583 -0.230
H 0.260 0.245 2.170
H -0.812 -1.016 1.589
H 2.225 -2.295 -0.387
H 1.886 -1.490 2.815

16
CO/C=N/CB(O)O conformer 3, 0.296 eV
C -0.263 2.650 -1.213
O 0.864 2.379 -0.382
C 1.055 1.081 -0.103
N 0.328 0.153 -0.551
C 0.651 -1.197 -0.123
B -0.459 -1.841 0.795
O -0.442 -3.203 0.914
O -1.340 -1.026 1.441
H -0.297 3.729 -1.317
H -1.173 2.275 -0.749
H -0.145 2.172 -2.183
H 1.915 0.950 0.554
H 1.607 -1.248 0.421
H 0.775 -1.827 -1.005
H -1.096 -3.572 1.508
H -1.981 -1.476 1.993

CO/C=N\CB(O)O

| conformer | shape | energy above the lowest (eV) |
| --- | --- | --- |
| 1 | C1-O2-C3-N4 180°; C3-N4-C5-B6 179°; N4-C5-B6-O7 0°; C5-B6-O7-H15 0°; C5-B6-O8-H16 -180°; hydrogen bond O7-H···N4 2.12 Å | 0.000 |
| 2 | C1-O2-C3-N4 179°; C3-N4-C5-B6 -175°; N4-C5-B6-O7 179°; C5-B6-O7-H15 0°; C5-B6-O8-H16 0°; hydrogen bond O8-H···N4 2.13 Å | 0.102 |
| 3 | C1-O2-C3-N4 180°; C3-N4-C5-B6 178°; N4-C5-B6-O7 1°; C5-B6-O7-H15 180°; C5-B6-O8-H16 0° | 0.295 |

16
CO/C=N\CB(O)O conformer 1, 0.000 eV
C -1.343 -2.767 -0.678
O -0.497 -1.649 -0.427
C -1.150 -0.525 -0.059
N -0.577 0.565 0.210
C 0.889 0.611 0.116
B 1.374 2.071 0.473
O 0.460 3.020 0.801
O 2.702 2.371 0.451
H -1.892 -3.046 0.222
H -2.043 -2.551 -1.484
H -0.693 -3.583 -0.972
H -2.232 -0.610 -0.005
H 1.337 -0.125 0.789
H 1.219 0.321 -0.886
H -0.414 2.611 0.758
H 2.859 3.286 0.691

16
CO/C=N\CB(O)O conformer 2, 0.102 eV
C 2.267 0.135 -2.069
O 1.312 -0.150 -1.050
C 0.519 0.891 -0.718
N -0.402 0.828 0.140
C -0.627 -0.459 0.809
B -1.910 -0.348 1.736
O -2.385 -1.390 2.478
O -2.577 0.824 1.809
H 1.769 0.372 -3.009
H 2.863 -0.763 -2.190
H 2.912 0.962 -1.774
H 0.722 1.820 -1.244
H 0.257 -0.730 1.398
H -0.736 -1.260 0.070
H -1.862 -2.185 2.380
H -2.123 1.454 1.235

16
CO/C=N\CB(O)O conformer 3, 0.295 eV
C 0.808 -1.793 -2.483
O 0.374 -1.159 -1.285
C 0.568 0.185 -1.263
N 0.253 0.931 -0.299
C -0.362 0.286 0.860
B -0.678 1.271 2.050
O -0.402 2.594 1.962
O -1.247 0.812 3.212
H 0.254 -1.418 -3.343
H 1.876 -1.637 -2.640
H 0.613 -2.852 -2.361
H 1.029 0.599 -2.156
H -1.290 -0.215 0.557
H 0.277 -0.529 1.223
H -0.657 3.056 2.764
H -1.415 -0.130 3.205

CO/C=C\C=N/OC(C)=O

| conformer | shape | energy above the lowest (eV) |
| --- | --- | --- |
| 1 | C1-O2-C3-C4 176°; C3-C4-C5-N6 -179°; C5-N6-O7-C8 179°; N6-O7-C8-C9 1° | 0.000 |
| 2 | C1-O2-C3-C4 174°; C3-C4-C5-N6 -179°; C5-N6-O7-C8 178°; N6-O7-C8-C9 -180° | 0.050 |
| 3 | C1-O2-C3-C4 177°; C3-C4-C5-N6 -179°; C5-N6-O7-C8 177°; N6-O7-C8-C9 177° | 0.051 |
| 4 | C1-O2-C3-C4 -172°; C3-C4-C5-N6 180°; C5-N6-O7-C8 -174°; N6-O7-C8-C9 -177° | 0.062 |
| 5 | C1-O2-C3-C4 0°; C3-C4-C5-N6 -180°; C5-N6-O7-C8 180°; N6-O7-C8-C9 0° | 0.138 |

19
CO/C=C\C=N/OC(C)=O conformer 1, 0.000 eV
C 1.031 -0.221 4.064
O 0.931 -0.009 2.661
C -0.004 -0.763 2.052
C -0.300 -0.635 0.750
C 0.361 0.338 -0.089
N 0.156 0.568 -1.337
O -0.855 -0.294 -1.824
C -1.147 -0.106 -3.149
C -0.376 0.939 -3.896
O -2.004 -0.799 -3.617
H 1.838 0.412 4.416
H 0.103 0.059 4.561
H 1.265 -1.263 4.279
H -0.508 -1.493 2.676
H -1.053 -1.278 0.327
H 1.126 0.970 0.341
H 0.687 0.719 -3.866
H -0.739 0.944 -4.917
H -0.512 1.913 -3.434

19
CO/C=C\C=N/OC(C)=O conformer 2, 0.050 eV
C 1.618 -0.881 3.820
O 0.677 -0.658 2.778
C 1.200 -0.116 1.661
C 0.486 0.050 0.537
C -0.898 -0.362 0.441
N -1.681 -0.281 -0.574
O -0.986 0.300 -1.664
C -1.758 0.384 -2.793
C -0.936 1.006 -3.885
O -2.891 0.020 -2.880
H 1.058 -1.261 4.666
H 2.112 0.051 4.098
H 2.363 -1.616 3.513
H 2.238 0.192 1.722
H 0.968 0.504 -0.311
H -1.374 -0.801 1.307
H -0.047 0.405 -4.066
H -0.612 2.000 -3.584
H -1.536 1.066 -4.786

19
CO/C=C\C=N/OC(C)=O conformer 3, 0.051 eV
C 0.891 4.129 0.425
O 0.849 2.728 0.663
C 0.035 2.047 -0.167
C -0.081 0.711 -0.127
C 0.677 -0.094 0.805
N 0.675 -1.371 0.938
O -0.230 -1.944 0.008
C -0.234 -3.312 0.058
C -1.265 -3.823 -0.907
O 0.461 -3.976 0.765
H -0.107 4.561 0.494
H 1.524 4.555 1.195
H 1.317 4.339 -0.556
H -0.531 2.643 -0.874
H -0.760 0.237 -0.815
H 1.348 0.401 1.494
H -1.197 -3.296 -1.856
H -2.256 -3.647 -0.493
H -1.116 -4.887 -1.050

19
CO/C=C\C=N/OC(C)=O conformer 4, 0.062 eV
C 3.626 -2.143 -0.563
O 2.321 -1.802 -0.116
C 1.765 -0.759 -0.763
C 0.605 -0.207 -0.376
C -0.111 -0.677 0.789
N -1.220 -0.246 1.270
O -1.714 0.806 0.456
C -2.834 1.390 0.985
C -3.343 2.441 0.039
O -3.327 1.106 2.033
H 3.918 -3.032 -0.015
H 4.328 -1.337 -0.351
H 3.624 -2.359 -1.632
H 2.305 -0.395 -1.631
H 0.210 0.611 -0.955
H 0.308 -1.494 1.362
H -4.339 2.152 -0.288
H -2.695 2.562 -0.823
H -3.427 3.381 0.579

CS(=O)(=O)C/C=C/C(=O)CC(=O)O

| conformer | shape | energy above the lowest (eV) |
| --- | --- | --- |
| 1 | C1-S2-C5-C6 63°; S2-C5-C6-C7 -119°; C6-C7-C8-O9 173°; C7-C8-C10-C11 -70°; C8-C10-C11-O12 4° | 0.000 |
| 2 | C1-S2-C5-C6 -64°; S2-C5-C6-C7 106°; C6-C7-C8-O9 -13°; C7-C8-C10-C11 -60°; C8-C10-C11-O12 8° | 0.058 |
| 3 | C1-S2-C5-C6 -69°; S2-C5-C6-C7 117°; C6-C7-C8-O9 178°; C7-C8-C10-C11 -75°; C8-C10-C11-O12 5° | 0.078 |
| 4 | C1-S2-C5-C6 -65°; S2-C5-C6-C7 123°; C6-C7-C8-O9 4°; C7-C8-C10-C11 -175°; C8-C10-C11-O12 174°; hydrogen bond O13-H···O9 1.73 Å | 0.111 |
| 5 | C1-S2-C5-C6 57°; S2-C5-C6-C7 90°; C6-C7-C8-O9 0°; C7-C8-C10-C11 64°; C8-C10-C11-O12 -10° | 0.113 |

CS(=O)(=O)C/C=C\C(=O)CC(=O)O

| conformer | shape | energy above the lowest (eV) |
| --- | --- | --- |
| 1 | C1-S2-C5-C6 -69°; S2-C5-C6-C7 101°; C6-C7-C8-O9 6°; C7-C8-C10-C11 72°; C8-C10-C11-O12 4° | 0.000 |
| 2 | C1-S2-C5-C6 -70°; S2-C5-C6-C7 107°; C6-C7-C8-O9 -16°; C7-C8-C10-C11 -62°; C8-C10-C11-O12 -3° | 0.036 |
| 3 | C1-S2-C5-C6 -70°; S2-C5-C6-C7 107°; C6-C7-C8-O9 -17°; C7-C8-C10-C11 -179°; C8-C10-C11-O12 95° | 0.040 |
| 4 | C1-S2-C5-C6 -69°; S2-C5-C6-C7 106°; C6-C7-C8-O9 -17°; C7-C8-C10-C11 87°; C8-C10-C11-O12 136° | 0.061 |

N#Cc1ccc(CC(=O)OCS)cc1

| conformer | shape | energy above the lowest (eV) |
| --- | --- | --- |
| 1 | C5-C6-C7-C8 94°; C6-C7-C8-O9 89°; C7-C8-O10-C11 172°; C8-O10-C11-S12 -77°; O10-C11-S12-H21 80° | 0.000 |
| 2 | C5-C6-C7-C8 105°; C6-C7-C8-O9 89°; C7-C8-O10-C11 174°; C8-O10-C11-S12 -77°; O10-C11-S12-H21 79° | 0.000 |
| 3 | C5-C6-C7-C8 97°; C6-C7-C8-O9 104°; C7-C8-O10-C11 178°; C8-O10-C11-S12 79°; O10-C11-S12-H21 -79° | 0.009 |
| 4 | C5-C6-C7-C8 -82°; C6-C7-C8-O9 15°; C7-C8-O10-C11 -177°; C8-O10-C11-S12 77°; O10-C11-S12-H21 -80° | 0.018 |
| 5 | C5-C6-C7-C8 -84°; C6-C7-C8-O9 94°; C7-C8-O10-C11 176°; C8-O10-C11-S12 175°; O10-C11-S12-H21 75° | 0.097 |